Computed bond dissociation enthalpies (isolated molecules, 298.15 K, some bonds left out, from a machine-learned potential, ±0.5 kcal/mol)

C=CCCC(N)=O:

bond	radicals formed	bond dissociation enthalpy (kcal/mol)
C-C	allyl radical, [CH2]C=C + [CH2]C(N)=O	71.9
C-H	C=C[CH]CC(N)=O + hydrogen atom, [H]	85.0
C-C	[CH2]CC=C + N[C]=O	87.7
C-H	C=CC[CH]C(N)=O + hydrogen atom, [H]	94.7
C-N	C=CCC[C]=O + amino radical, [NH2]	98.6
C-C	vinyl radical, [CH]=C + [CH2]CC(N)=O	100.6
C-H	C=[C]CCC(N)=O + hydrogen atom, [H]	108.0
C-H	[CH]=CCCC(N)=O + hydrogen atom, [H]	111.0
N-H	C=CCCC([NH])=O + hydrogen atom, [H]	112.2

NCc1cccnc1C(N)=O:

bond	radicals formed	bond dissociation enthalpy (kcal/mol)
C-N	amino radical, [NH2] + [CH2]c1cccnc1C(N)=O	75.2
C-H	N[CH]c1cccnc1C(N)=O + hydrogen atom, [H]	80.0
C-C	[CH2]N + NC(=O)c1[c]cccn1	97.8
C-C	NCc1[c]nccc1 + N[C]=O	99.0
N-H	[NH]Cc1cccnc1C(N)=O + hydrogen atom, [H]	99.5
C-N	NCc1cccnc1[C]=O + amino radical, [NH2]	104.6
C-H	NCc1cc[c]nc1C(N)=O + hydrogen atom, [H]	108.1
C-H	NCc1[c]ccnc1C(N)=O + hydrogen atom, [H]	112.3
C-H	NCc1c[c]cnc1C(N)=O + hydrogen atom, [H]	113.4
N-H	[NH]C(=O)c1ncccc1CN + hydrogen atom, [H]	115.9

O=C(c1cnno1)C1(CCO)Cc2nc[nH]c2C1:

bond	radicals formed	bond dissociation enthalpy (kcal/mol)
C-C	O=C([C]1Cc2nc[nH]c2C1)c1cnno1 + [CH2]CO	76.4
C-H	O=C(c1cnno1)C1(CCO)[CH]c2[nH]cnc2C1 + hydrogen atom, [H]	84.6
C-C	O=[C]c1cnno1 + OCC[C]1Cc2nc[nH]c2C1	85.0
C-C	[CH2]C1(C(=O)c2cnno2)Cc2nc[nH]c2C1 + [CH2]O	87.3
C-H	O=C(c1cnno1)C1(CCO)[CH]c2nc[nH]c2C1 + hydrogen atom, [H]	87.6
N-H	O=C(c1cnno1)C1(CCO)CC2=C(C1)N=C[N]2 + hydrogen atom, [H]	90.0
C-O	[CH2]CC1(C(=O)c2cnno2)Cc2nc[nH]c2C1 + hydroxyl radical, [OH]	94.3
C-H	O=C(c1cnno1)C1(C[CH]O)Cc2nc[nH]c2C1 + hydrogen atom, [H]	94.7
C-H	O=C(c1cnno1)C1([CH]CO)Cc2nc[nH]c2C1 + hydrogen atom, [H]	99.7
O-H	[O]CCC1(C(=O)c2cnno2)Cc2nc[nH]c2C1 + hydrogen atom, [H]	105.7
C-H	O=C(c1cnno1)C1(CCO)Cc2n[c][nH]c2C1 + hydrogen atom, [H]	116.6
C-H	O=C(c1[c]nno1)C1(CCO)Cc2nc[nH]c2C1 + hydrogen atom, [H]	121.0

2-dimethoxyphosphorylpyridine, COP(=O)(OC)c1ccccn1:

bond	radicals formed	bond dissociation enthalpy (kcal/mol)
C-O	methyl radical, [CH3] + COP([O])(=O)c1ccccn1	91.0
C-P	CO[P](=O)OC + [c]1ccccn1	95.5
C-H	[CH2]OP(=O)(OC)c1ccccn1 + hydrogen atom, [H]	99.7
C-H	COP(=O)(OC)c1ccc[c]n1 + hydrogen atom, [H]	107.6
O-P	methoxy radical, C[O] + CO[P](=O)c1ccccn1	109.1
C-H	COP(=O)(OC)c1c[c]ccn1 + hydrogen atom, [H]	112.0
C-H	COP(=O)(OC)c1cc[c]cn1 + hydrogen atom, [H]	113.3
C-H	COP(=O)(OC)c1[c]cccn1 + hydrogen atom, [H]	114.3

CC(N)CCC(F)(F)F:

bond	radicals formed	bond dissociation enthalpy (kcal/mol)
C-C	methyl radical, [CH3] + N[CH]CCC(F)(F)F	83.5
C-C	C[CH]N + [CH2]CC(F)(F)F	84.0
C-N	C[CH]CCC(F)(F)F + amino radical, [NH2]	86.5
C-H	C[C](N)CCC(F)(F)F + hydrogen atom, [H]	91.5
C-C	[CH2]C(C)N + [CH2]C(F)(F)F	94.1
C-H	CC(N)[CH]CC(F)(F)F + hydrogen atom, [H]	100.4
N-H	CC([NH])CCC(F)(F)F + hydrogen atom, [H]	100.5
C-C	[CH2]CC(C)N + F[C](F)F	101.7
C-H	CC(N)C[CH]C(F)(F)F + hydrogen atom, [H]	101.9
C-H	[CH2]C(N)CCC(F)(F)F + hydrogen atom, [H]	102.0
C-F	CC(N)CC[C](F)F + fluorine atom, [F]	128.0

C#CC(N)C(=O)NCO:

bond	radicals formed	bond dissociation enthalpy (kcal/mol)
C-C	C#C[CH]N + O=[C]NCO	70.5
C-N	C#C[CH]C(=O)NCO + amino radical, [NH2]	70.7
C-H	C#C[C](N)C(=O)NCO + hydrogen atom, [H]	71.3
C-H	C#CC(N)C(=O)N[CH]O + hydrogen atom, [H]	92.3
C-O	C#CC(N)C(=O)N[CH2] + hydroxyl radical, [OH]	92.6
C-N	C#CC(N)C([NH])=O + [CH2]O	99.6
C-N	C#CC(N)[C]=O + [NH]CO	99.9
N-H	C#CC([NH])C(=O)NCO + hydrogen atom, [H]	101.9
C-C	[C]#C + N[CH]C(=O)NCO	107.6
O-H	C#CC(N)C(=O)NC[O] + hydrogen atom, [H]	107.7
N-H	C#CC(N)C(=O)[N]CO + hydrogen atom, [H]	110.1
C-H	[C]#CC(N)C(=O)NCO + hydrogen atom, [H]	133.6